Effects of one substituent (calculated, gas phase, 298.15 K, ±2 kJ/mol):

Bond dissociation enthalpy:

| substituent | molecule | product | bond dissociation enthalpy (kJ/mol) |
| --- | --- | --- | --- |
| carboxy | C#CCCOCC(=O)O | C#CC[CH2] + [O]CC(=O)O | 367.6 |
| methoxy | C#CCCOCOC | C#CC[CH2] + COC[O] | 360.2 |
| formyl | C#CCCOCC=O | C#CC[CH2] + [O]CC=O | 363.4 |
| dimethylamino | C#CCCOCN(C)C | C#CC[CH2] + CN(C)C[O] | 360.4 |
| acetamido | C#CCCOCNC(C)=O | C#CC[CH2] + CC(=O)NC[O] | 365.7 |
| H | C#CCCOC | C#CC[CH2] + C[O] | 362.8 |
| isopropyl | C#CCCOCC(C)C | C#CC[CH2] + CC(C)C[O] | 362.8 |

| substituent | molecule | product | bond dissociation enthalpy (kJ/mol) |
| --- | --- | --- | --- |
| hydroxymethyl | CCc1cccc(NC(=O)CCO)c1 | CCc1cc[c]c(NC(=O)CCO)c1 + [H] | 474.0 |
| vinyl | C=CCC(=O)Nc1cccc(CC)c1 | C=CCC(=O)Nc1[c]ccc(CC)c1 + [H] | 474.1 |
| amino | CCc1cccc(NC(=O)CN)c1 | CCc1cc[c]c(NC(=O)CN)c1 + [H] | 474.6 |
| ethyl | CCCC(=O)Nc1cccc(CC)c1 | CCCC(=O)Nc1[c]ccc(CC)c1 + [H] | 473.6 |
| methyl | CCC(=O)Nc1cccc(CC)c1 | CCC(=O)Nc1[c]ccc(CC)c1 + [H] | 473.5 |
| methylthio | CCc1cccc(NC(=O)CSC)c1 | CCc1cc[c]c(NC(=O)CSC)c1 + [H] | 474.9 |
| methoxycarbonyl | CCc1cccc(NC(=O)CC(=O)OC)c1 | CCc1cc[c]c(NC(=O)CC(=O)OC)c1 + [H] | 475.8 |
| chloro | CCc1cccc(NC(=O)CCl)c1 | CCc1cc[c]c(NC(=O)CCl)c1 + [H] | 475.1 |

Hydrolysis of the C(=O)-O bond with O:

| substituent | molecule | product | reaction enthalpy (kJ/mol) |
| --- | --- | --- | --- |
| dimethylamino | COP(=O)(CC(=O)OCN(C)C)OC | CN(C)CO + COP(=O)(CC(=O)O)OC | 21.7 |
| ethyl | CCCOC(=O)CP(=O)(OC)OC | CCCO + COP(=O)(CC(=O)O)OC | 24.1 |
| trifluoromethyl | COP(=O)(CC(=O)OCC(F)(F)F)OC | COP(=O)(CC(=O)O)OC + OCC(F)(F)F | 4.1 |
| H | COC(=O)CP(=O)(OC)OC | CO + COP(=O)(CC(=O)O)OC | 20.3 |
| isopropyl | COP(=O)(CC(=O)OCC(C)C)OC | CC(C)CO + COP(=O)(CC(=O)O)OC | 21.1 |
| nitro | COP(=O)(CC(=O)OC[N+](=O)[O-])OC | COP(=O)(CC(=O)O)OC + O=[N+]([O-])CO | -1.8 |
| methoxy | COCOC(=O)CP(=O)(OC)OC | COCO + COP(=O)(CC(=O)O)OC | 9.5 |
| chloro | COP(=O)(CC(=O)OCCl)OC | COP(=O)(CC(=O)O)OC + OCCl | 1.3 |